## Reaction enthalpies from bond strengths (calculated, gas phase, 298.15 K, bond dissociation enthalpies in kcal/mol, from a machine-learned potential, ±0.6 kcal/mol)

CN(C)C1CCC1C1CCC1 + chlorine (ClCl) → hydrogen chloride (Cl) + CN(CCl)C1CCC1C1CCC1
Broken: H-C in CN(C)C1CCC1C1CCC1 92.9, Cl-Cl in chlorine (ClCl) 57.8
Formed: H-Cl in hydrogen chloride (Cl) 103.0, C-Cl in CN(CCl)C1CCC1C1CCC1 82.6
ΔH = 150.7 - 185.6 = -34.9 kcal/mol

COC(=O)C1CCC1C + ammonia (N) → CC1CCC1N + methyl formate (COC=O)
Broken: C-C in COC(=O)C1CCC1C 95.5, N-H in ammonia (N) 107.2
Formed: C-N in CC1CCC1N 89.3, C-H in methyl formate (COC=O) 99.4
ΔH = 202.7 - 188.7 = 14.0 kcal/mol

COC(=O)C1CCC1c1ccccc1 + methane (C) → methyl acetate (COC(C)=O) + cyclobutylbenzene (c1ccc(C2CCC2)cc1)
Broken: C-C in COC(=O)C1CCC1c1ccccc1 95.3, C-H in methane (C) 104.7
Formed: C-C in methyl acetate (COC(C)=O) 94.5, C-H in cyclobutylbenzene (c1ccc(C2CCC2)cc1) 100.2
ΔH = 200.0 - 194.7 = 5.3 kcal/mol